**Computed tautomeric equilibria (gas phase, 298.15 K, ±1.5 kJ/mol)**

| tautomer A | tautomer B | ΔH (A to B) (kJ/mol) | ΔG (A to B) (kJ/mol) |
| --- | --- | --- | --- |
| CSSC=CO | CSSCC=O | -18.1 | -20.6 |
| C=C(O)OCSSC | CSSCOC(C)=O | -109.3 | -112.0 |
| CSSC=[N+]([O-])O | CSSC[N+](=O)[O-] | -50.8 | -48.7 |
| N#CCSSC=CO | N#CCSSCC=O | -16.4 | -18.5 |
| NCSSC=C(N)O | NCSSCC(N)=O | -68.5 | -68.5 |
| N=C(O)CSSCN | NCSSCC(N)=O | -48.3 | -48.3 |
| NCSSCC=C(O)O | NCSSCCC(=O)O | -86.2 | -89.5 |
| OCSSCC=C(O)O | O=C(O)CCSSCO | -100.7 | -100.4 |